Reaction enthalpies from bond strengths, calculated (gas phase, 298.15 K, bond dissociation enthalpies in kcal/mol, from a machine-learned potential, ±0.6 kcal/mol)

CC(=O)OCC(=O)NCc1ccccc1 + O (water) -> O=C(CO)NCc1ccccc1 + CC(=O)O (acetic acid): ΔH 1.9 kcal/mol
  broken: C-O in CC(=O)OCC(=O)NCc1ccccc1 84.6, O-H in O (water) 118.6
  formed: C-O in O=C(CO)NCc1ccccc1 92.0, O-H in CC(=O)O (acetic acid) 109.3